# Bond dissociation enthalpies of CCC(=O)CCc1ccccc1, calculated (isolated molecules, 298.15 K, ±2 kJ/mol)

bond,radicals formed,bond dissociation enthalpy (kJ/mol)
C-C,[CH3] (methyl radical) + [CH2]C(=O)CCc1ccccc1,355.0
C-C,[CH2]C (ethyl radical) + O=[C]CCc1ccccc1,351.6
C-C,CC[C]=O + [CH2]Cc1ccccc1,355.0
C-C,[CH2]C(=O)CC + [CH2]c1ccccc1 (benzyl radical),303.7
C-C,[CH2]CC(=O)CC + [c]1ccccc1 (phenyl radical),431.8
C-H,[CH2]CC(=O)CCc1ccccc1 + [H] (hydrogen atom),425.5
C-H,C[CH]C(=O)CCc1ccccc1 + [H] (hydrogen atom),382.7
C-H,CCC(=O)[CH]Cc1ccccc1 + [H] (hydrogen atom),389.1
C-H,CCC(=O)C[CH]c1ccccc1 + [H] (hydrogen atom),370.2
C-H,CCC(=O)CCc1[c]cccc1 + [H] (hydrogen atom),472.5
C-H,CCC(=O)CCc1c[c]ccc1 + [H] (hydrogen atom),471.0
C-H,CCC(=O)CCc1cc[c]cc1 + [H] (hydrogen atom),472.4